Calculated reaction thermochemistry (isolated molecules, 298.15 K, ±3 kJ/mol)

| reaction | type | reaction enthalpy (kJ/mol) |
| --- | --- | --- |
| CC(=O)CN=CCC(=O)O + methylamine (CN) ⇌ CNC(=O)CC=NCC(C)=O + water (O) | condensation of the acid with methylamine | -42 |
| CC(=O)CN=CCC(=O)O + hydrogen ([H][H]) ⇌ CC(O)CN=CCC(=O)O | hydrogenation of the C=O bond | -70 |
| CC(=O)CN=CCC(=O)O + chlorine (ClCl) ⇌ CC(=O)CN=CC(Cl)C(=O)O + hydrogen chloride (Cl) | chlorination of a saturated carbon | -94 |
| CC(=O)CN=CCC(=O)O + hydrogen cyanide (C#N) ⇌ CC(O)(C#N)CN=CCC(=O)O | addition of hydrogen cyanide to the carbonyl group | -51 |